Computed electron affinities of radicals (isolated molecules, 298.15 K, machine-learned potential, ±0.6 kcal/mol)

radical: anion | electron affinity (kcal/mol)
C#CCNc1cccc(S([CH2])(=O)=O)c1: C#CCNc1cccc(S([CH2-])(=O)=O)c1 | 54.3
C#CC[N]c1cccc(S(C)(=O)=O)c1: C#CC[N-]c1cccc(S(C)(=O)=O)c1 | 56.5
[C]#CCNc1cccc(S(C)(=O)=O)c1: [C-]#CCNc1cccc(S(C)(=O)=O)c1 | 83.8